**Effects of one substituent, computed (gas phase, 298.15 K, from a machine-learned potential, ±0.5 kcal/mol)**

Bond dissociation enthalpy

substituent: molecule | product | bond dissociation enthalpy (kcal/mol)
hydroxy: CSc1ccc(O)o1 | CSc1[c]cc(O)o1 + [H] | 119.9
H: CSc1ccco1 | CSc1[c]cco1 + [H] | 120.2
dimethylamino: CSc1ccc(N(C)C)o1 | CSc1[c]cc(N(C)C)o1 + [H] | 119.6
fluoro: CSc1ccc(F)o1 | CSc1[c]cc(F)o1 + [H] | 120.2
cyano: CSc1ccc(C#N)o1 | CSc1[c]cc(C#N)o1 + [H] | 120.8
trifluoromethyl: CSc1ccc(C(F)(F)F)o1 | CSc1[c]cc(C(F)(F)F)o1 + [H] | 120.8
ethynyl: C#Cc1ccc(SC)o1 | C#Cc1c[c]c(SC)o1 + [H] | 120.4
hydroxymethyl: CSc1ccc(CO)o1 | CSc1[c]cc(CO)o1 + [H] | 120.1
mercapto: CSc1ccc(S)o1 | CSc1[c]cc(S)o1 + [H] | 120.1
phenyl: CSc1ccc(-c2ccccc2)o1 | CSc1[c]cc(-c2ccccc2)o1 + [H] | 120.2
acetoxy: CSc1ccc(OC(C)=O)o1 | CSc1[c]cc(OC(C)=O)o1 + [H] | 120.0
methoxycarbonyl: COC(=O)c1ccc(SC)o1 | COC(=O)c1c[c]c(SC)o1 + [H] | 120.6
methylthio: CSc1ccc(SC)o1 | CSc1[c]cc(SC)o1 + [H] | 120.0
ethyl: CCc1ccc(SC)o1 | CCc1c[c]c(SC)o1 + [H] | 120.0
benzyl: CSc1ccc(Cc2ccccc2)o1 | CSc1[c]cc(Cc2ccccc2)o1 + [H] | 120.0
isopropyl: CSc1ccc(C(C)C)o1 | CSc1[c]cc(C(C)C)o1 + [H] | 119.9
aminomethyl: CSc1ccc(CN)o1 | CSc1[c]cc(CN)o1 + [H] | 120.0
cyclopropyl: CSc1ccc(C2CC2)o1 | CSc1[c]cc(C2CC2)o1 + [H] | 119.9
acetamido: CSc1ccc(NC(C)=O)o1 | CSc1[c]cc(NC(C)=O)o1 + [H] | 119.9
bromo: CSc1ccc(Br)o1 | CSc1[c]cc(Br)o1 + [H] | 118.7
carbamoyl: CSc1ccc(C(N)=O)o1 | CSc1[c]cc(C(N)=O)o1 + [H] | 120.4
chloro: CSc1ccc(Cl)o1 | CSc1[c]cc(Cl)o1 + [H] | 120.2
vinyl: C=Cc1ccc(SC)o1 | C=Cc1c[c]c(SC)o1 + [H] | 120.2
amino: CSc1ccc(N)o1 | CSc1[c]cc(N)o1 + [H] | 119.7
tert-butyl: CSc1ccc(C(C)(C)C)o1 | CSc1[c]cc(C(C)(C)C)o1 + [H] | 119.9
carboxy: CSc1ccc(C(=O)O)o1 | CSc1[c]cc(C(=O)O)o1 + [H] | 120.7
methoxy: COc1ccc(SC)o1 | COc1c[c]c(SC)o1 + [H] | 119.8
formyl: CSc1ccc(C=O)o1 | CSc1[c]cc(C=O)o1 + [H] | 120.2
acetyl: CSc1ccc(C(C)=O)o1 | CSc1[c]cc(C(C)=O)o1 + [H] | 120.3
nitro: CSc1ccc([N+](=O)[O-])o1 | CSc1[c]cc([N+](=O)[O-])o1 + [H] | 120.8
methyl: CSc1ccc(C)o1 | CSc1[c]cc(C)o1 + [H] | 118.7
methylsulfonyl: CSc1ccc(S(C)(=O)=O)o1 | CSc1[c]cc(S(C)(=O)=O)o1 + [H] | 120.6

Deprotonation enthalpy

substituent: molecule | product | deprotonation enthalpy (kcal/mol)
tert-butyl: CC(C)(C)C1CCCC1=O | CC(C)(C)[C-]1CCCC1=O | 363.8
4-aminophenyl: Nc1ccc(C2CCCC2=O)cc1 | Nc1ccc([C-]2CCCC2=O)cc1 | 350.8
propynyl: CC#CC1CCCC1=O | CC#C[C-]1CCCC1=O | 353.1
mercapto: O=C1CCCC1S | O=C1CCC[C-]1S | 356.2
trifluoromethoxy: O=C1CCCC1OC(F)(F)F | O=C1CCC[C-]1OC(F)(F)F | 353.4
methoxycarbonyl: COC(=O)C1CCCC1=O | COC(=O)[C-]1CCCC1=O | 346.9
propargyl: C#CCC1CCCC1=O | C#CC[C-]1CCCC1=O | 361.1
carbamoyl: NC(=O)C1CCCC1=O | NC(=O)[C-]1CCCC1=O | 340.9
cyclobutyl: O=C1CCCC1C1CCC1 | O=C1CCC[C-]1C1CCC1 | 363.7
fluoro: O=C1CCCC1F | O=C1CCC[C-]1F | 363.6
methoxymethyl: COCC1CCCC1=O | COC[C-]1CCCC1=O | 359.4
methylthio: CSC1CCCC1=O | CS[C-]1CCCC1=O | 356.9
dihydroxyboryl: O=C1CCCC1B(O)O | O=C1CCC[C-]1B(O)O | 345.7
4-fluorophenyl: O=C1CCCC1c1ccc(F)cc1 | O=C1CCC[C-]1c1ccc(F)cc1 | 345.3
2-oxopropyl: CC(=O)CC1CCCC1=O | CC(=O)C[C-]1CCCC1=O | 355.9
chloro: O=C1CCCC1Cl | O=C1CCC[C-]1Cl | 356.8
4-nitrophenyl: O=C1CCCC1c1ccc([N+](=O)[O-])cc1 | O=C1CCC[C-]1c1ccc([N+](=O)[O-])cc1 | 330.8
4-(trifluoromethyl)phenyl: O=C1CCCC1c1ccc(C(F)(F)F)cc1 | O=C1CCC[C-]1c1ccc(C(F)(F)F)cc1 | 338.1
aminomethyl: NCC1CCCC1=O | NC[C-]1CCCC1=O | 362.8
phenyl: O=C1CCCC1c1ccccc1 | O=C1CCC[C-]1c1ccccc1 | 347.3
methylsulfonyl: CS(=O)(=O)C1CCCC1=O | CS(=O)(=O)[C-]1CCCC1=O | 341.2
nitro: O=C1CCCC1[N+](=O)[O-] | O=C1CCC[C-]1[N+](=O)[O-] | 334.9
dimethylphosphino: CP(C)C1CCCC1=O | CP(C)[C-]1CCCC1=O | 355.0
silyl: O=C1CCCC1[SiH3] | O=C1CCC[C-]1[SiH3] | 353.8
2-furyl: O=C1CCCC1c1ccco1 | O=C1CCC[C-]1c1ccco1 | 348.5
carboxy: O=C(O)C1CCCC1=O | O=C(O)[C-]1CCCC1=O | 331.1
4-pyridyl: O=C1CCCC1c1ccncc1 | O=C1CCC[C-]1c1ccncc1 | 339.5
difluoromethyl: O=C1CCCC1C(F)F | O=C1CCC[C-]1C(F)F | 350.5
ethynyl: C#CC1CCCC1=O | C#C[C-]1CCCC1=O | 349.5
phenoxy: O=C1CCCC1Oc1ccccc1 | O=C1CCC[C-]1Oc1ccccc1 | 356.5
acetyl: CC(=O)C1CCCC1=O | CC(=O)[C-]1CCCC1=O | 340.4
benzyl: O=C1CCCC1Cc1ccccc1 | O=C1CCC[C-]1Cc1ccccc1 | 360.3
amino: NC1CCCC1=O | N[C-]1CCCC1=O | 364.8
4-cyanophenyl: N#Cc1ccc(C2CCCC2=O)cc1 | N#Cc1ccc([C-]2CCCC2=O)cc1 | 334.0
cyano: N#CC1CCCC1=O | N#C[C-]1CCCC1=O | 338.2
fluoromethyl: O=C1CCCC1CF | O=C1CCC[C-]1CF | 356.3
hydroxy: O=C1CCCC1O | O=C1CCC[C-]1O | 363.1
bromo: O=C1CCCC1Br | O=C1CCC[C-]1Br | 356.3
ethyl: CCC1CCCC1=O | CC[C-]1CCCC1=O | 365.7
isopropyl: CC(C)C1CCCC1=O | CC(C)[C-]1CCCC1=O | 365.0

Proton affinity

substituent: molecule | product | proton affinity (kcal/mol)
methylsulfonyl: CS(=O)(=O)c1cc(C2CC2)on1 | CS(=O)(=O)c1cc(C2CC2)o[nH+]1 | 204.2
hydroxymethyl: OCc1cc(C2CC2)on1 | OCc1cc(C2CC2)o[nH+]1 | 218.0
cyano: N#Cc1cc(C2CC2)on1 | N#Cc1cc(C2CC2)o[nH+]1 | 198.2
cyclopropyl: c1c(C2CC2)noc1C1CC1 | c1c(C2CC2)[nH+]oc1C1CC1 | 220.2
carboxy: O=C(O)c1cc(C2CC2)on1 | O=C(O)c1cc(C2CC2)o[nH+]1 | 207.0
2-hydroxyethyl: OCCc1cc(C2CC2)on1 | OCCc1cc(C2CC2)o[nH+]1 | 222.6
isopropyl: CC(C)c1cc(C2CC2)on1 | CC(C)c1cc(C2CC2)o[nH+]1 | 219.1
4-(trifluoromethyl)phenyl: FC(F)(F)c1ccc(-c2cc(C3CC3)on2)cc1 | FC(F)(F)c1ccc(-c2cc(C3CC3)o[nH+]2)cc1 | 213.1
phenyl: c1ccc(-c2cc(C3CC3)on2)cc1 | c1ccc(-c2cc(C3CC3)o[nH+]2)cc1 | 219.4
dimethylamino: CN(C)c1cc(C2CC2)on1 | CN(C)c1cc(C2CC2)o[nH+]1 | 226.6
acetoxy: CC(=O)Oc1cc(C2CC2)on1 | CC(=O)Oc1cc(C2CC2)o[nH+]1 | 218.3
H: c1cc(C2CC2)on1 | c1cc(C2CC2)o[nH+]1 | 211.8